Computed isomers (isolated molecules, 298.15 K)

C6H9NOS (±1.7 kJ/mol):

isomer	enthalpy above the lowest of these (kJ/mol)
CCc1nc(OC)cs1	29.6
CC(C)c1coc(S)n1	24.0
CC(C)c1nc(S)co1	18.9
CCc1nc(SC)co1	26.8
CCc1coc(SC)n1	28.7
CCc1csc(OC)n1	22.0
CCc1cc(SC)no1	120.9
CCc1nc(CO)cs1	0.0

C8H15NO3 (±0.9 kJ/mol):

isomer	enthalpy above the lowest of these (kJ/mol)
COC(=O)[C@@H]1CNC[C@H](CO)C1	0.0
COC(=O)[C@@H]1CNC[C@@H](CO)C1	4.1

C5H9N3O (±0.8 kJ/mol):

isomer	enthalpy above the lowest of these (kJ/mol)
[N-]=[N+]=C[C@@H]1C[C@@H](N)CO1	0.0
[N-]=[N+]=C[C@@H]1C[C@H](N)CO1	1.0

C6H13NO (±0.8 kJ/mol):

isomer	enthalpy above the lowest of these (kJ/mol)
CN(C)C/C=C\CO	0.0
CN(C)C/C=C/CO	4.3

C10H15FO2S2 (±1 kJ/mol):

isomer	enthalpy above the lowest of these (kJ/mol)
O=S(=O)([C@@H]1CS[C@@H]2CCC[C@H]12)[C@@H]1C[C@@H]1F	12.6
O=S(=O)([C@@H]1CS[C@@H]2CCC[C@@H]12)[C@H]1C[C@@H]1F	25.9
O=S(=O)([C@@H]1CS[C@@H]2CCC[C@H]12)[C@@H]1C[C@H]1F	0.0
O=S(=O)([C@@H]1CS[C@H]2CCC[C@@H]21)[C@@H]1C[C@@H]1F	44.8

C11H16BNO4 (±1.1 kJ/mol):

isomer	enthalpy above the lowest of these (kJ/mol)
OB(O)[C@@H]1C[C@@H](O)C[C@@H]1COc1ccccn1	5.4
OB(O)[C@@H]1C[C@@H](O)C[C@H]1COc1ccccn1	0.2
OB(O)[C@@H]1C[C@H](O)C[C@H]1COc1ccccn1	9.6
OB(O)[C@@H]1C[C@H](O)C[C@@H]1COc1ccccn1	0.0

C11H20BrFS (±1 kJ/mol):

isomer	enthalpy above the lowest of these (kJ/mol)
CC(C)(C)C[C@@H]1CC[C@@](F)(Br)CCS1	0.1
CC(C)(C)C[C@@H]1CC[C@](F)(Br)CCS1	0.0

C17H15NOS2 (±4 kJ/mol):

isomer	enthalpy above the lowest of these (kJ/mol)
CSc1ccc(Sc2cccc3ccncc23)c(CO)c1	0.0
Oc1scc2c1[C@@H](CSc1cccc3cnccc13)CC2	3.9